**Calculated length of the C-C bond by substituent (isolated molecules)**

substituent: molecule, length of the C-C bond (Å)
nitro: CN(C[N+](=O)[O-])C(=O)CBr, 1.510
methylsulfonyl: CN(CS(C)(=O)=O)C(=O)CBr, 1.511
bromo: CN(CBr)C(=O)CBr, 1.512
hydroxymethyl: CN(CCO)C(=O)CBr, 1.512
acetyl: CC(=O)CN(C)C(=O)CBr, 1.512
hydroxy: CN(CO)C(=O)CBr, 1.512
methoxycarbonyl: COC(=O)CN(C)C(=O)CBr, 1.512
formyl: CN(CC=O)C(=O)CBr, 1.513
fluoromethyl: CN(CCF)C(=O)CBr, 1.513
dimethylamino: CN(C)CN(C)C(=O)CBr, 1.513
chloro: CN(CCl)C(=O)CBr, 1.514
fluoro: CN(CF)C(=O)CBr, 1.514
phenyl: CN(Cc1ccccc1)C(=O)CBr, 1.514
acetoxy: CC(=O)OCN(C)C(=O)CBr, 1.514
methyl: CCN(C)C(=O)CBr, 1.515
benzyl: CN(CCc1ccccc1)C(=O)CBr, 1.515
ethynyl: C#CCN(C)C(=O)CBr, 1.515
trifluoromethyl: CN(CC(F)(F)F)C(=O)CBr, 1.515
H: CN(C)C(=O)CBr, 1.515
isopropyl: CC(C)CN(C)C(=O)CBr, 1.516

methyl: Cc1cccc(C(=O)NCCc2ccccc2)c1, 1.497
H: O=C(NCCc1ccccc1)c1ccccc1, 1.497
amino: Nc1cccc(C(=O)NCCc2ccccc2)c1, 1.498
hydroxy: O=C(NCCc1ccccc1)c1cccc(O)c1, 1.498
mercapto: O=C(NCCc1ccccc1)c1cccc(S)c1, 1.499
bromo: O=C(NCCc1ccccc1)c1cccc(Br)c1, 1.499
chloro: O=C(NCCc1ccccc1)c1cccc(Cl)c1, 1.499
fluoro: O=C(NCCc1ccccc1)c1cccc(F)c1, 1.499

H: CC#CC(C)(O)O, 1.516
fluoromethyl: CC#CC(O)(O)CCF, 1.529
carboxy: CC#CC(O)(O)CC(=O)O, 1.530
methylthio: CC#CC(O)(O)CSC, 1.532
4-fluorophenyl: CC#CC(O)(O)Cc1ccc(F)cc1, 1.536
ethynyl: C#CCC(O)(O)C#CC, 1.536
4-(trifluoromethyl)phenyl: CC#CC(O)(O)Cc1ccc(C(F)(F)F)cc1, 1.536